## Calculated bonds broken and formed (gas phase, 298.15 K, bond dissociation enthalpies in kcal/mol, machine-learned potential, ±0.5 kcal/mol)

COC(CC#N)=NC[N+](=O)[O-] + Cl -> CCl + N#CCC(O)=NC[N+](=O)[O-]: ΔH -2.3 kcal/mol
  broken: C-O in COC(CC#N)=NC[N+](=O)[O-] 76.9, Cl-H in Cl 103.0
  formed: C-Cl in CCl 83.6, O-H in N#CCC(O)=NC[N+](=O)[O-] 98.6